**Isomers of C18H33N3S, calculated (gas phase, 298.15 K, machine-learned potential, ±1.3 kJ/mol)**

| isomer | ΔH relative to the lowest isomer listed (kJ/mol) |
| --- | --- |
| NN[C@H]1CC[C@@H]2CCC[C@H](CS[C@H]3C[C@@H]4CC[C@@H]4C3)[C@H]2CN1 | 0 |
| NN[C@H]1CC[C@H]2CCC[C@@H](CS[C@@H]3C[C@@H]4CC[C@@H]4C3)[C@H]2CN1 | 20 |
| NN[C@H]1CC[C@H]2CCC[C@@H](CSC3C[C@H]4CC[C@@H]4C3)[C@H]2CN1 | 95 |